Relaxed molecules: calculated positions (Å); atoms in no particular order

24
C10H14
H -0.053 1.620 1.096
C 0.948 3.820 0.071
C 1.747 2.513 0.257
H -1.342 -2.592 1.499
H 2.321 2.375 1.171
C -0.157 2.980 -0.602
H 2.391 2.319 -0.602
C -1.253 -3.402 0.788
H -2.237 -4.776 2.059
H -1.684 -5.437 0.424
H 1.405 4.622 -0.503
H 0.613 4.213 1.030
H 0.009 2.905 -1.677
H 0.382 -1.905 -1.853
H -0.513 -3.980 -1.152
H 0.866 0.431 -1.593
C -0.099 -0.711 -0.126
H -0.549 -0.707 0.860
C 0.416 1.729 0.116
C -1.752 -4.603 1.109
C -0.084 -1.952 -0.876
H -1.198 3.238 -0.417
C -0.595 -3.136 -0.477
C 0.416 0.434 -0.602

Bonds of each atom but hydrogen, with their lengths:
C2: C3 1.543, C6 1.543, H11 1.087, H12 1.089
C3: C2 1.543, H5 1.088, H7 1.091, C19 1.551
C6: C2 1.543, H13 1.090, C19 1.552, H22 1.088
C8: H4 1.081, C20 1.340, C23 1.450
C17: H18 1.084, C21 1.450, C24 1.343
C19: H1 1.092, C3 1.551, C6 1.552, C24 1.481
C20: C8 1.340, H9 1.081, H10 1.081
C21: H14 1.083, C17 1.450, C23 1.350
C23: C8 1.450, H15 1.084, C21 1.350
C24: H16 1.088, C17 1.343, C19 1.481

Double bonds: C8=C20, C17=C24, C21=C23

C23=C21 Z: C8 and C17 on the same side
C17=C24 E: C21 and C19 on opposite sides

SMILES: C=C/C=C\C=C\C1CCC1

Atoms in the order of the SMILES: C20, C8, C23, C21, C17, C24, C19, C3, C2, C6

19
C7H10O2
C 1.012 1.556 1.208
C -0.028 0.092 -0.523
H 1.570 2.456 1.429
C -0.265 -0.919 0.594
H 1.226 1.789 -0.906
O 0.277 -0.524 -1.756
H 0.634 -1.535 0.692
H 2.062 0.399 -0.249
O -1.262 -0.697 2.756
C 1.143 0.987 -0.172
H -0.504 -1.493 -3.341
H -1.638 -0.389 -2.535
H -1.108 -1.578 0.395
H -0.929 0.710 -0.640
C -0.841 -1.122 -2.379
H 0.150 1.449 3.143
C 0.245 1.010 2.161
H -1.237 -1.957 -1.797
C -0.508 -0.235 1.922

Bonds of each atom but hydrogen, with their lengths:
C1: H3 1.082, C10 1.498, C17 1.340
C2: C4 1.525, O6 1.412, C10 1.515, H14 1.099
C4: C2 1.525, H7 1.094, H13 1.088, C19 1.513
O6: C2 1.412, C15 1.413
O9: C19 1.216
C10: C1 1.498, C2 1.515, H5 1.090, H8 1.094
C15: O6 1.413, H11 1.085, H12 1.094, H18 1.092
C17: C1 1.340, H16 1.080, C19 1.475
C19: C4 1.513, O9 1.216, C17 1.475

Double bonds: C1=C17, O9=C19

SMILES: CO[C@@H]1CC=CC(=O)C1

Atoms in the order of the SMILES: C15, O6, C2, C10, C1, C17, C19, O9, C4